**Isomers, calculated (gas phase, 298.15 K)**

**C10H18BClN2O4Si (±0.013 eV)**

isomer	ΔH relative to the lowest isomer listed (eV)
COc1ncc([Si@@](C)(CCCO)[C@@H](Cl)B(O)O)cn1	0.000
COc1ncc([Si@@](C)(CCCO)[C@H](Cl)B(O)O)cn1	0.028

**C15H15NO2 (±0.03 eV)**

isomer	ΔH relative to the lowest isomer listed (eV)
O=C(Oc1cnc2ccccc2c1)C1CCCC1	0.000
CCOc1nc2ccccc2c2c1C[C@@H](C=O)C2	0.121
COc1cncc2c1CC[C@@H]2Oc1ccccc1	1.182